Geometry, calculated (isolated molecules, Å, at the energy minimum):

30
C11H16O3
C 0.8823 2.2253 -0.5895
H -2.6451 -2.3331 2.8249
H 2.3193 5.0759 -0.9514
H 0.2401 -2.1516 2.1084
C -2.3662 -0.8877 1.1203
C 1.5639 -1.8540 -2.0529
H -0.7121 0.5888 1.4868
H -1.3102 -0.1213 -1.8360
H -0.5609 -1.0685 3.2601
C 0.5436 -2.4797 -1.4633
H 2.1481 -2.4048 -2.7724
H -1.9274 -3.0280 1.3598
H 1.8368 -0.8309 -1.8509
C -0.8817 -0.4402 1.1766
H 3.1049 3.5862 -0.3561
O 1.1801 3.4247 -1.1173
H 0.2963 -3.5055 -1.6974
O 1.4146 1.7904 0.4055
C -0.1551 1.5496 -1.3898
H -2.7785 -1.0799 0.1318
C -2.0077 -2.1308 1.9673
O -0.3103 -1.9950 -0.5301
H -3.0188 -0.1924 1.6446
H 0.9694 -0.5084 0.1181
C -0.6236 -1.5091 2.2671
C -0.5505 0.2890 -1.1804
C -0.0893 -0.6495 -0.1018
H -0.5828 2.1272 -2.1960
H 1.8412 4.3591 0.6132
C 2.1796 4.1542 -0.3991

Structure: C=CO[C@@H](/C=C\C(=O)OC)C1CCC1

23
C8H11ClO3
H -1.1288 1.1687 -4.6998
O -1.1758 -0.8800 3.0820
H 0.5021 1.5013 -1.5269
C 0.5904 0.3730 0.2607
H -1.9585 -1.4956 4.8325
C 1.7596 -0.2071 -1.8650
C -1.0997 0.1286 -2.9113
Cl 3.2082 0.7919 -1.5963
C -1.0898 -0.9345 4.5093
H -1.9993 -0.4289 -3.1265
C -0.3358 -0.2033 1.0244
O 0.7491 0.2788 3.1030
H 0.3027 1.5810 -3.6078
C -0.1634 -0.2214 2.4933
H -1.1023 0.0696 4.9248
C 0.5359 0.4493 -1.2285
H 1.9399 -1.1832 -1.4251
O -0.6268 -0.2192 -1.6851
H -1.2203 -0.6627 0.6113
H -0.1730 -1.4326 4.8131
H 1.6230 -0.3019 -2.9370
H 1.4604 0.8166 0.7299
C -0.5979 1.0115 -3.7751

Structure: C=CO[C@@H](/C=C/C(=O)OC)CCl

23
C8H11ClO3
H 1.9174 1.2346 0.1409
C 0.4828 -3.1174 -2.3862
C -2.1503 1.1114 0.3312
H 0.9577 -4.0883 -2.4594
O -0.3638 2.3095 1.3000
H 1.0026 -2.3855 -2.9984
C -0.1456 -0.0771 1.2637
H -0.0230 0.0535 2.3315
H -2.4803 2.0582 -0.0844
C 1.9808 2.1339 0.7318
C -0.6514 1.1424 0.5434
C 0.0270 -1.5599 -0.7131
H 0.5067 -2.0702 1.3504
O -0.4782 -0.8406 -1.5459
H -0.1996 1.2228 -0.4476
H -0.5565 -3.1708 -2.6991
O 0.5634 -2.7538 -1.0032
C 0.9331 2.7058 1.3270
H 1.0326 3.6020 1.9217
H -2.4019 0.2956 -0.3371
C 0.1455 -1.2660 0.7267
H 2.9475 2.5954 0.8523
Cl -3.0464 0.8645 1.8535

Structure: C=CO[C@@H](/C=C\C(=O)OC)CCl

34
C14H16O4
H -1.9058 5.7522 -1.9778
O -0.6805 4.1673 -1.7791
C 1.6407 0.2025 3.0480
C -1.3565 -5.1098 -0.5569
C -0.3468 3.1121 -1.0174
C 1.4408 1.3770 -1.0451
O -1.9562 -3.8708 -0.2355
H -1.4703 0.4970 0.6042
H -1.4801 5.3670 -0.2864
H -0.8431 -5.0627 -1.5189
H 1.0430 2.6863 -2.6313
C 1.0041 -1.6842 -0.1212
H 2.0789 -1.7267 -0.2344
H 0.7552 -3.7744 -0.5116
C 0.3970 -0.4778 0.1967
C 0.7680 2.3692 -1.6361
C -0.9894 -0.4413 0.3611
H 3.6612 0.1750 2.4283
C -1.7465 -1.5895 0.2096
O 2.5240 0.5418 0.8206
C 0.2535 -2.8493 -0.2735
H -2.6492 4.3550 -1.1487
C -1.1277 -2.7995 -0.1102
H -2.8191 -1.5755 0.3393
H 2.2467 0.9030 -1.5939
O -0.9089 2.8459 0.0198
H 0.6983 1.5039 0.9606
H 0.5954 0.2908 2.8000
C -1.7520 4.9587 -1.2561
H -0.6503 -5.4193 0.2154
C 2.6232 0.2943 2.1523
C 1.2120 0.7925 0.3164
H -2.1672 -5.8280 -0.6143
H 1.9080 0.0173 4.0760

Structure: C=CO[C@@H](/C=C\C(=O)OC)c1ccc(OC)cc1

27
C11H12O4
H -0.0362 1.8238 2.2293
H -0.2418 3.6028 2.6951
O -2.1413 -2.6887 -1.3141
C -0.1481 1.0693 -0.2879
H -3.0711 -4.4321 -0.9309
O 2.2541 1.1698 -0.6426
O -0.2612 2.4784 -0.4645
C 3.1291 -0.2453 0.8467
H -1.6801 -4.0973 0.1375
H 1.1103 -0.7796 1.7164
H -3.2046 -3.2318 0.3849
C 3.3991 0.6132 -0.1657
H -0.4059 4.2803 0.3903
C 1.2338 0.6565 0.0987
H -0.8325 0.7229 0.4847
C -0.1844 2.8476 1.9277
C -0.2832 3.2409 0.6583
C 1.7076 -0.2187 1.0197
O -1.2671 -1.5263 0.3965
H 3.8480 -0.8186 1.4038
C -2.5487 -3.6742 -0.3599
H 4.3079 0.9346 -0.6389
H -0.2573 1.1162 -2.4666
H -1.3174 -1.0024 -2.8600
C -1.1015 -0.6913 -1.8487
C -0.5183 0.4895 -1.6229
C -1.4894 -1.6395 -0.7869

Structure: C=CO[C@@H](/C=C\C(=O)OC)c1ccco1

29
C10H16O3
H -0.7493 2.0003 1.3505
O -3.2237 0.2798 0.6060
H 3.3652 0.7622 0.2843
H -3.7822 -0.4613 0.8742
H 1.5920 -0.1698 -1.3356
H 0.3963 -2.0357 1.6720
C 3.1440 -0.0697 0.9536
C 1.4238 -1.6850 1.7662
C -2.5457 0.8021 -2.8178
H 2.0952 -2.5124 1.5309
C -0.3046 1.1851 0.7925
H 0.4705 -1.4235 -0.7541
C -2.4082 1.8806 -2.0461
O -1.9569 -1.4404 -0.0775
H -2.8367 2.8350 -2.3130
C -1.1260 0.7983 -0.4031
H -0.5304 0.3567 -1.1965
C -2.1398 -0.2555 0.0314
H -2.1404 -0.1695 -2.5813
H 3.3580 0.2485 1.9747
C 0.8199 0.6388 1.2639
C 1.6842 -0.5136 0.8107
O -1.7510 1.9808 -0.8620
H 1.5969 -1.3908 2.8020
H 3.8133 -0.8944 0.7078
C 1.4580 -0.9849 -0.6229
H 1.1838 1.0860 2.1854
H 2.1941 -1.7543 -0.8599
H -3.1001 0.9065 -3.7361

Structure: C=CO[C@@H](/C=C\C(C)(C)C)C(=O)O